Computed geometry of NC[C@H](N)CCl, C3H9ClN2 (gas phase, Å, at the energy minimum):

15
NC[C@H](N)CCl
N -0.885 1.603 -0.103
C -1.152 0.193 -0.357
C 0.074 -0.644 -0.008
N 0.346 -0.502 1.420
C 1.275 -0.167 -0.797
Cl 2.684 -1.240 -0.515
H -0.604 1.710 0.864
H -1.719 2.156 -0.243
H -2.000 -0.208 0.213
H -1.384 0.062 -1.415
H -0.130 -1.681 -0.301
H -0.371 -0.973 1.957
H 1.224 -0.951 1.647
H 1.075 -0.191 -1.864
H 1.569 0.832 -0.498

Rotational constants (GHz): 5.836, 1.469, 1.331